**Effects of one substituent, calculated (isolated molecules)**

Length of the C-C bond

substituent: molecule; length of the C-C bond (Å)
methylsulfonyl: CS(=O)(=O)Cc1cccc(OS(=O)(=O)O)c1; 1.495
mercapto: O=S(=O)(O)Oc1cccc(CS)c1; 1.498
H: Cc1cccc(OS(=O)(=O)O)c1; 1.502
hydroxymethyl: O=S(=O)(O)Oc1cccc(CCO)c1; 1.503
tert-butyl: CC(C)(C)Cc1cccc(OS(=O)(=O)O)c1; 1.503
cyclopropyl: O=S(=O)(O)Oc1cccc(CC2CC2)c1; 1.504
acetoxy: CC(=O)OCc1cccc(OS(=O)(=O)O)c1; 1.506

Length of the C-S bond

substituent: molecule; length of the C-S bond (Å)
carboxy: O=C(O)CNS(=O)(=O)CC1CC1; 1.772
hydroxy: O=S(=O)(CC1CC1)NCO; 1.774
acetamido: CC(=O)NCNS(=O)(=O)CC1CC1; 1.774
trifluoromethyl: O=S(=O)(CC1CC1)NCC(F)(F)F; 1.776
aminomethyl: NCCNS(=O)(=O)CC1CC1; 1.776
benzyl: O=S(=O)(CC1CC1)NCCc1ccccc1; 1.777
amino: NCNS(=O)(=O)CC1CC1; 1.777
chloro: O=S(=O)(CC1CC1)NCCl; 1.779
phenyl: O=S(=O)(CC1CC1)NCc1ccccc1; 1.780
hydroxymethyl: O=S(=O)(CC1CC1)NCCO; 1.781
methoxy: COCNS(=O)(=O)CC1CC1; 1.781
cyclopropyl: O=S(=O)(CC1CC1)NCC1CC1; 1.782

Length of the C:N bond

substituent: molecule; length of the C:N bond (Å)
methyl: Cc1cc(C2CC2)no1; 1.310
H: c1cc(C2CC2)no1; 1.310
cyclopropyl: c1c(C2CC2)noc1C1CC1; 1.310
vinyl: C=Cc1cc(C2CC2)no1; 1.310
bromo: Brc1cc(C2CC2)no1; 1.311
chloro: Clc1cc(C2CC2)no1; 1.311
hydroxy: Oc1cc(C2CC2)no1; 1.312
methoxy: COc1cc(C2CC2)no1; 1.312
cyano: N#Cc1cc(C2CC2)no1; 1.313
carboxy: O=C(O)c1cc(C2CC2)no1; 1.314
acetyl: CC(=O)c1cc(C2CC2)no1; 1.314
formyl: O=Cc1cc(C2CC2)no1; 1.315